**Enthalpies of isomers (calculated, gas phase, 298.15 K, ±0.3 kcal/mol)**

**C2H5ClO4S**

isomer	relative enthalpy (kcal/mol)
COS(=O)(=O)OCCl	11.3
O=S(=O)(O)OCCCl	0.0

**C11H20OSi**

isomer	relative enthalpy (kcal/mol)
C=CO[C@@H](/C=C\C(=C)C)[Si](C)(C)C	4.6
C=CO[C@@H](/C=C/C(=C)C)[Si](C)(C)C	0.0

**C13H20O5**

isomer	relative enthalpy (kcal/mol)
O=C[C@@H]1C[C@@H]2CC[C@H](C(=O)O)[C@@]2(COCCO)C1	12.4
O=C[C@@H]1C[C@@H]2CC[C@@H](C(=O)O)[C@@]2(COCCO)C1	12.3
O=C[C@@H]1C[C@@H]2CC[C@H](C(=O)O)[C@]2(COCCO)C1	3.3
O=C[C@@H]1C[C@@H]2CC[C@@H](C(=O)O)[C@]2(COCCO)C1	0.0